# Bonds broken and formed (calculated, isolated molecules, 298.15 K, bond dissociation enthalpies in kJ/mol, machine-learned potential, ±3 kJ/mol)

COCC(COc1ccccc1)OC(C)=O + Br -> CC(=O)Br + COCC(O)COc1ccccc1: ΔH 40 kJ/mol
  broken: C-O in COCC(COc1ccccc1)OC(C)=O 420, Br-H in Br 365
  formed: C-Br in CC(=O)Br 290, O-H in COCC(O)COc1ccccc1 455